Conformers of CS[C@H]1C[C@@H](OCC=O)OCS1, computed (gas phase, atoms numbered as in the SMILES, hydrogens last, ±0.1 kcal/mol)

conformer,shape,ΔE (kcal/mol)
1,C1-S2-C3-C4 170°; C4-C5-O6-C7 -176°; C5-O6-C7-C8 -82°; O6-C7-C8-O9 161°; S2 on C3 equatorial; O6 on C5 equatorial,0.00
2,C1-S2-C3-C4 -56°; C4-C5-O6-C7 -177°; C5-O6-C7-C8 -82°; O6-C7-C8-O9 161°; S2 on C3 equatorial; O6 on C5 equatorial,0.09
3,C1-S2-C3-C4 170°; C4-C5-O6-C7 -173°; C5-O6-C7-C8 75°; O6-C7-C8-O9 -5°; S2 on C3 equatorial; O6 on C5 equatorial,0.64
4,C1-S2-C3-C4 77°; C4-C5-O6-C7 -176°; C5-O6-C7-C8 -81°; O6-C7-C8-O9 161°; S2 on C3 equatorial; O6 on C5 equatorial,1.88